Conformers, calculated (isolated molecules, atoms numbered as in the SMILES, hydrogens last, ±0.4 kJ/mol):

CN(C)/C=C(\S)C1CC1

conformer,shape,ΔE (kJ/mol)
1,C1-N2-C4-C5 -82°; C4-C5-S6-H17 -13°; C4-C5-C7-C8 -28°,0.0
2,C1-N2-C4-C5 -83°; C4-C5-S6-H17 -8°; C4-C5-C7-C8 106°,0.6
3,C1-N2-C4-C5 153°; C4-C5-S6-H17 -151°; C4-C5-C7-C8 108°,7.5
4,C1-N2-C4-C5 5°; C4-C5-S6-H17 140°; C4-C5-C7-C8 -104°,8.3

CO/C(=C/B(O)O)C1CC1

conformer,shape,ΔE (kJ/mol)
1,C1-O2-C3-C4 0°; C3-C4-B5-O6 -179°; C4-B5-O6-H15 0°; C4-B5-O7-H16 180°; O2-C3-C8-C9 -35°,0.0
2,C1-O2-C3-C4 -3°; C3-C4-B5-O6 165°; C4-B5-O6-H15 178°; C4-B5-O7-H16 -4°; O2-C3-C8-C9 -78°,6.3
3,C1-O2-C3-C4 0°; C3-C4-B5-O6 0°; C4-B5-O6-H15 179°; C4-B5-O7-H16 -180°; O2-C3-C8-C9 35°,11.7
4,C1-O2-C3-C4 -4°; C3-C4-B5-O6 -35°; C4-B5-O6-H15 -6°; C4-B5-O7-H16 -6°; O2-C3-C8-C9 -48°,13.2